## Acidities, computed (gas phase, 298.15 K, machine-learned potential, ±0.5 kcal/mol)

### Nc1ccc(C2CCCC2)cc1 ((4-aminophenyl)cyclopentane)

ion formed: atom | deprotonation enthalpy (kcal/mol)
[NH-]c1ccc(C2CCCC2)cc1: N | 367.1

### O=C(O)C1CCC(Br)C1

O=C([O-])C1CCC(Br)C1: O | 338.7
O=C(O)[C-]1CCC(Br)C1: C | 361.5